# Conformers (computed, isolated molecules, atoms numbered as in the SMILES, hydrogens last, from a machine-learned potential, ±0.1 kcal/mol)

## FC(F)/C=C\[C@@H]1C[C@H]1F

conformer: shape, ΔE (kcal/mol)
- 1: F1-C2-C4-C5 107°; C4-C5-C6-C7 -43°, 0.00
- 2: F1-C2-C4-C5 138°; C4-C5-C6-C7 119°, 0.06
- 3: F1-C2-C4-C5 -17°; C4-C5-C6-C7 -145°, 0.40
- 4: F1-C2-C4-C5 126°; C4-C5-C6-C7 34°, 1.98

## NN(CSc1cc2c(c3c1OCS3)CCCN2)C1CCCCC1

- 1: H24-N1-N2-C3 158°; N1-N2-C3-S4 63°; N2-C3-S4-C5 91°; C3-S4-C5-C6 68°; N1-N2-C18-C19 58°; N2 on C18 equatorial, 0.00
- 2: H24-N1-N2-C3 73°; N1-N2-C3-S4 68°; N2-C3-S4-C5 -88°; C3-S4-C5-C6 124°; N1-N2-C18-C19 67°; N2 on C18 equatorial, 0.49
- 3: H24-N1-N2-C3 -91°; N1-N2-C3-S4 74°; N2-C3-S4-C5 -87°; C3-S4-C5-C6 -83°; N1-N2-C18-C19 66°; N2 on C18 equatorial, 0.58
- 4: H24-N1-N2-C3 -45°; N1-N2-C3-S4 61°; N2-C3-S4-C5 81°; C3-S4-C5-C6 48°; N1-N2-C18-C19 -38°; N2 on C18 equatorial, 1.21
- 5: H24-N1-N2-C3 -38°; N1-N2-C3-S4 -78°; N2-C3-S4-C5 154°; C3-S4-C5-C6 -130°; N1-N2-C18-C19 162°; N2 on C18 equatorial, 4.12

## O=C(CC1CC1)NCC(F)(F)F

- 1: O1-C2-C3-C4 162°; C2-C3-C4-C5 153°; O1-C2-N7-C8 5°; C2-N7-C8-C9 106°; N7-C8-C9-F10 178°, 0.00
- 2: O1-C2-C3-C4 82°; C2-C3-C4-C5 157°; O1-C2-N7-C8 -9°; C2-N7-C8-C9 -102°; N7-C8-C9-F10 -178°, 1.13
- 3: O1-C2-C3-C4 45°; C2-C3-C4-C5 158°; O1-C2-N7-C8 5°; C2-N7-C8-C9 108°; N7-C8-C9-F10 179°, 1.21
- 4: O1-C2-C3-C4 59°; C2-C3-C4-C5 157°; O1-C2-N7-C8 2°; C2-N7-C8-C9 110°; N7-C8-C9-F10 60°, 1.23

## C[C@@H](c1nnno1)[C@@H]1CC[C@@H]2CCCC[C@@H]2N1

- 1: C1-C2-C3-N4 -116°; C1-C2-C8-C9 -174°, 0.00
- 2: C1-C2-C3-N4 -1°; C1-C2-C8-C9 61°, 0.29
- 3: C1-C2-C3-N4 52°; C1-C2-C8-C9 -172°, 0.34
- 4: C1-C2-C3-N4 -167°; C1-C2-C8-C9 63°, 0.83
- 5: C1-C2-C3-N4 -151°; C1-C2-C8-C9 -70°, 1.89

## C[C@@H](c1nnno1)[C@@H]1CC[C@@H]2CCCC[C@H]2N1

- 1: C1-C2-C3-N4 -117°; C1-C2-C8-C9 -177°; C2 on C8 axial; C12 on C11 equatorial; C15 on C16 equatorial; C10 on C11 equatorial; N17 on C16 equatorial, 0.00
- 2: C1-C2-C3-N4 39°; C1-C2-C8-C9 -50°; C2 on C8 axial; C12 on C11 equatorial; C15 on C16 equatorial; C10 on C11 equatorial; N17 on C16 equatorial, 2.69
- 3: C1-C2-C3-N4 129°; C1-C2-C8-C9 60°, 3.49
- 4: C1-C2-C3-N4 52°; C1-C2-C8-C9 70°; C2 on C8 axial; C12 on C11 equatorial; C15 on C16 equatorial; C10 on C11 equatorial; N17 on C16 equatorial, 3.69
- 5: C1-C2-C3-N4 63°; C1-C2-C8-C9 177°, 4.20

## C[C@@H](c1nnno1)[C@@H]1CC[C@H]2CCCC[C@@H]2N1

- 1: C1-C2-C3-N4 103°; C1-C2-C8-C9 70°; C2 on C8 equatorial; C12 on C11 equatorial; C15 on C16 equatorial; C10 on C11 equatorial; N17 on C16 equatorial; hydrogen bond N17-H···N4 2.29 Å, 0.00
- 2: C1-C2-C3-N4 79°; C1-C2-C8-C9 70°; C2 on C8 equatorial; C12 on C11 equatorial; C15 on C16 equatorial; C10 on C11 equatorial; N17 on C16 equatorial; hydrogen bond N17-H···N4 2.25 Å, 0.16
- 3: C1-C2-C3-N4 62°; C1-C2-C8-C9 179°; C2 on C8 equatorial; C12 on C11 equatorial; C15 on C16 equatorial; C10 on C11 equatorial; N17 on C16 equatorial, 0.51
- 4: C1-C2-C3-N4 125°; C1-C2-C8-C9 -57°; C2 on C8 equatorial; C12 on C11 equatorial; C15 on C16 equatorial; C10 on C11 equatorial; N17 on C16 equatorial; hydrogen bond N17-H···N4 2.30 Å, 1.15
- 5: C1-C2-C3-N4 64°; C1-C2-C8-C9 -176°; C2 on C8 equatorial; C12 on C11 equatorial; C15 on C16 equatorial; C10 on C11 equatorial; N17 on C16 equatorial, 1.25